## Bond dissociation enthalpies, calculated (isolated molecules, 298.15 K, machine-learned potential, ±2 kJ/mol)

### C[Si](C)(C)OC=CCO

{"bond": "C-O", "radicals_formed": "[CH2]C=CO[Si](C)(C)C + [OH] (hydroxyl radical)", "bond_dissociation_enthalpy_kj_per_mol": 325.8}
{"bond": "C-H", "radicals_formed": "C[Si](C)(C)OC=C[CH]O + [H] (hydrogen atom)", "bond_dissociation_enthalpy_kj_per_mol": 339.6}
{"bond": "C-Si", "radicals_formed": "[CH3] (methyl radical) + C[Si](C)OC=CCO", "bond_dissociation_enthalpy_kj_per_mol": 394.0}
{"bond": "O-Si", "radicals_formed": "C[Si](C)C + [O]C=CCO", "bond_dissociation_enthalpy_kj_per_mol": 412.8}
{"bond": "C-C", "radicals_formed": "[CH]=CO[Si](C)(C)C + [CH2]O", "bond_dissociation_enthalpy_kj_per_mol": 413.6}
{"bond": "C-H", "radicals_formed": "[CH2][Si](C)(C)OC=CCO + [H] (hydrogen atom)", "bond_dissociation_enthalpy_kj_per_mol": 423.3}
{"bond": "O-H", "radicals_formed": "C[Si](C)(C)OC=CC[O] + [H] (hydrogen atom)", "bond_dissociation_enthalpy_kj_per_mol": 441.6}
{"bond": "C-H", "radicals_formed": "C[Si](C)(C)O[C]=CCO + [H] (hydrogen atom)", "bond_dissociation_enthalpy_kj_per_mol": 445.3}
{"bond": "C-H", "radicals_formed": "C[Si](C)(C)OC=[C]CO + [H] (hydrogen atom)", "bond_dissociation_enthalpy_kj_per_mol": 462.2}
{"bond": "C-O", "radicals_formed": "C[Si](C)(C)[O] + [CH]=CCO", "bond_dissociation_enthalpy_kj_per_mol": 463.9}

### C[Si](C)(C)OC=CCc1ccccc1

{"bond": "C-H", "radicals_formed": "C[Si](C)(C)OC=C[CH]c1ccccc1 + [H] (hydrogen atom)", "bond_dissociation_enthalpy_kj_per_mol": 325.5}
{"bond": "C-C", "radicals_formed": "[CH2]C=CO[Si](C)(C)C + [c]1ccccc1 (phenyl radical)", "bond_dissociation_enthalpy_kj_per_mol": 363.0}
{"bond": "C-C", "radicals_formed": "[CH]=CO[Si](C)(C)C + [CH2]c1ccccc1 (benzyl radical)", "bond_dissociation_enthalpy_kj_per_mol": 376.8}
{"bond": "C-Si", "radicals_formed": "[CH3] (methyl radical) + C[Si](C)OC=CCc1ccccc1", "bond_dissociation_enthalpy_kj_per_mol": 395.2}
{"bond": "O-Si", "radicals_formed": "C[Si](C)C + [O]C=CCc1ccccc1", "bond_dissociation_enthalpy_kj_per_mol": 405.4}
{"bond": "C-H", "radicals_formed": "[CH2][Si](C)(C)OC=CCc1ccccc1 + [H] (hydrogen atom)", "bond_dissociation_enthalpy_kj_per_mol": 425.1}
{"bond": "C-H", "radicals_formed": "C[Si](C)(C)O[C]=CCc1ccccc1 + [H] (hydrogen atom)", "bond_dissociation_enthalpy_kj_per_mol": 445.9}
{"bond": "C-H", "radicals_formed": "C[Si](C)(C)OC=[C]Cc1ccccc1 + [H] (hydrogen atom)", "bond_dissociation_enthalpy_kj_per_mol": 460.9}
{"bond": "C-O", "radicals_formed": "C[Si](C)(C)[O] + [CH]=CCc1ccccc1", "bond_dissociation_enthalpy_kj_per_mol": 465.1}
{"bond": "C-H", "radicals_formed": "C[Si](C)(C)OC=CCc1c[c]ccc1 + [H] (hydrogen atom)", "bond_dissociation_enthalpy_kj_per_mol": 469.8}
{"bond": "C-H", "radicals_formed": "C[Si](C)(C)OC=CCc1[c]cccc1 + [H] (hydrogen atom)", "bond_dissociation_enthalpy_kj_per_mol": 470.7}
{"bond": "C-H", "radicals_formed": "C[Si](C)(C)OC=CCc1cc[c]cc1 + [H] (hydrogen atom)", "bond_dissociation_enthalpy_kj_per_mol": 472.0}

### C[Si](C)(C)OC=CCl

{"bond": "C-Si", "radicals_formed": "[CH3] (methyl radical) + C[Si](C)OC=CCl", "bond_dissociation_enthalpy_kj_per_mol": 395.7}
{"bond": "C-Cl", "radicals_formed": "[CH]=CO[Si](C)(C)C + [Cl] (chlorine atom)", "bond_dissociation_enthalpy_kj_per_mol": 397.8}
{"bond": "O-Si", "radicals_formed": "C[Si](C)C + [O]C=CCl", "bond_dissociation_enthalpy_kj_per_mol": 401.9}
{"bond": "C-H", "radicals_formed": "[CH2][Si](C)(C)OC=CCl + [H] (hydrogen atom)", "bond_dissociation_enthalpy_kj_per_mol": 423.7}
{"bond": "C-H", "radicals_formed": "C[Si](C)(C)O[C]=CCl + [H] (hydrogen atom)", "bond_dissociation_enthalpy_kj_per_mol": 446.9}
{"bond": "C-O", "radicals_formed": "C[Si](C)(C)[O] + [CH]=CCl", "bond_dissociation_enthalpy_kj_per_mol": 462.5}
{"bond": "C-H", "radicals_formed": "C[Si](C)(C)OC=[C]Cl + [H] (hydrogen atom)", "bond_dissociation_enthalpy_kj_per_mol": 464.5}

### C[Si](C)(C)OC=CN

{"bond": "N-H", "radicals_formed": "C[Si](C)(C)OC=C[NH] + [H] (hydrogen atom)", "bond_dissociation_enthalpy_kj_per_mol": 351.5}
{"bond": "O-Si", "radicals_formed": "C[Si](C)C + NC=C[O]", "bond_dissociation_enthalpy_kj_per_mol": 356.1}
{"bond": "C-Si", "radicals_formed": "[CH3] (methyl radical) + C[Si](C)OC=CN", "bond_dissociation_enthalpy_kj_per_mol": 395.0}
{"bond": "C-H", "radicals_formed": "[CH2][Si](C)(C)OC=CN + [H] (hydrogen atom)", "bond_dissociation_enthalpy_kj_per_mol": 423.6}
{"bond": "C-N", "radicals_formed": "[CH]=CO[Si](C)(C)C + [NH2] (amino radical)", "bond_dissociation_enthalpy_kj_per_mol": 428.4}
{"bond": "C-H", "radicals_formed": "C[Si](C)(C)OC=[C]N + [H] (hydrogen atom)", "bond_dissociation_enthalpy_kj_per_mol": 457.8}
{"bond": "C-H", "radicals_formed": "C[Si](C)(C)O[C]=CN + [H] (hydrogen atom)", "bond_dissociation_enthalpy_kj_per_mol": 460.1}
{"bond": "C-O", "radicals_formed": "C[Si](C)(C)[O] + [CH]=CN", "bond_dissociation_enthalpy_kj_per_mol": 464.7}